Calculated positions (Å) and forces (kcal/mol/Å, ±0.2), one bond to hydrogen stretched or pressed. Atoms in the order of the SMILES, hydrogens last

molecule,bond,relaxed length (Å),length (Å),"force on H, away from its neighbour (kcal/mol/Å)",energy above the relaxed shape (kcal/mol)
O=C(/C=C(\O)C1CCC1)COc1ccccc1,C9–H26,1.085,1.412,-103.9,23.0
CC#CCC(=O)O/N=C\S,S10–H17,1.340,1.233,85.8,4.2

## O=C(/C=C(\O)C1CCC1)COc1ccccc1

33
positions, forces
O -2.341 0.304 -2.412 0.1 0.2 -0.4
C -2.035 -0.117 -1.286 -0.4 0.0 0.5
C -0.806 -0.799 -1.004 0.5 -0.2 -0.9
C 0.105 -1.005 -2.000 -0.7 0.8 -0.4
O -0.104 -0.609 -3.246 -0.2 0.1 0.2
C 1.418 -1.667 -1.807 0.9 -1.5 -4.9
C 1.973 -1.920 -0.391 0.6 2.9 -2.0
C 3.374 -1.564 -0.935 4.0 -1.9 -3.2
C 2.689 -0.829 -2.106 34.0 -10.8 -78.2
C -3.050 0.092 -0.176 -0.3 -0.2 0.0
O -2.564 -0.155 1.124 0.0 -0.3 -0.1
C -1.732 0.780 1.672 -0.1 0.0 0.0
C -1.314 0.514 2.975 0.0 0.4 -0.2
C -0.467 1.399 3.622 -0.4 -0.7 0.4
C -0.030 2.556 2.980 0.5 0.6 -0.3
C -0.447 2.810 1.683 -0.1 0.2 -0.2
C -1.298 1.928 1.016 0.1 0.0 0.1
H -0.600 -1.139 -0.005 0.1 -0.1 0.6
H -0.996 -0.175 -3.253 0.0 -0.1 -0.2
H 1.437 -2.581 -2.404 -0.2 0.0 0.6
H 1.822 -2.905 0.046 0.2 0.2 -0.7
H 1.622 -1.158 0.304 -0.1 -0.1 0.3
H 4.032 -0.987 -0.291 0.1 0.4 -0.7
H 3.901 -2.452 -1.282 -0.5 0.4 0.7
H 2.515 0.221 -1.871 2.8 0.1 -6.4
H 3.250 -0.934 -3.397 -41.3 9.7 94.9
H -3.468 1.095 -0.273 0.0 -0.1 0.0
H -3.855 -0.626 -0.333 0.3 0.3 0.1
H -1.669 -0.385 3.459 0.1 0.0 0.1
H -0.152 1.188 4.634 0.2 0.0 0.1
H 0.629 3.246 3.487 0.0 -0.1 -0.1
H -0.112 3.701 1.170 0.0 -0.2 0.1
H -1.597 2.147 0.002 0.0 0.0 0.0

## CC#CCC(=O)O/N=C\S

17
positions, forces
C -2.705 0.679 1.359 0.0 -0.1 0.2
C -1.809 0.682 0.206 0.5 0.0 -0.6
C -1.067 0.690 -0.744 -0.5 0.2 0.4
C -0.167 0.712 -1.893 0.3 -0.1 0.1
C 1.280 0.369 -1.587 -0.6 -0.3 0.5
O 2.216 0.733 -2.225 0.5 0.1 -0.2
O 1.326 -0.445 -0.496 -0.4 -0.3 0.9
N 2.630 -0.886 -0.176 0.0 0.1 -0.1
C 2.601 -1.485 0.954 1.4 -0.4 0.0
S 1.270 -1.763 2.043 58.3 -40.0 46.1
H -3.275 1.605 1.404 0.0 -0.2 0.1
H -3.406 -0.152 1.301 0.1 0.2 0.0
H -2.140 0.585 2.285 -0.2 0.1 -0.2
H -0.160 1.689 -2.371 0.0 0.1 0.0
H -0.499 -0.008 -2.644 -0.1 0.0 -0.2
H 3.553 -1.879 1.281 0.2 0.1 -0.1
H 0.426 -1.176 1.363 -59.3 40.6 -46.9